Deprotonation enthalpies, computed (gas phase, 298.15 K, from a machine-learned potential, ±2 kJ/mol):

**O=C(O)c1cccc(Br)n1**

ion formed: atom | deprotonation enthalpy (kJ/mol)
- O=C([O-])c1cccc(Br)n1: O | 1416.7

**CCc1oncc1C(C)O**

- CCc1oncc1C(C)[O-]: O | 1516.2

**COC(=O)OCOC(C)=O**

- [CH2-]C(=O)OCOC(=O)OC: C | 1516.3

**CSc1cc2cccc([N+](=O)[O-])c2[nH]1**

- CSc1cc2cccc([N+](=O)[O-])c2[n-]1: N | 1415.4

**CCN1CC(S(C)(=O)=O)CC1=O**

- CCN1CC(S(C)(=O)=O)[CH-]C1=O: C | 1479.7
- [CH2-]S(=O)(=O)C1CC(=O)N(CC)C1: C | 1494.7
- CCN1C[C-](S(C)(=O)=O)CC1=O: C | 1503.3

**OCc1cccc(OCF)c1**

- [O-]Cc1cccc(OCF)c1: O | 1531.2

**CCc1c(C(=O)C(=O)c2nnc(C#N)[nH]2)ncc2nnncc12**

- CCc1c(C(=O)C(=O)c2nnc(C#N)[n-]2)ncc2nnncc12: N | 1266.9

**C=C(C)C(O)C=CC(=O)S**

- C=C(C)C(O)C=CC(=O)[S-]: S | 1367.2
- C=C(C)C([O-])C=CC(=O)S: O | 1491.7

**COC(=O)C1CCC(C(F)(F)F)C1**

- COC(=O)[C-]1CCC(C(F)(F)F)C1: C | 1527.9